## Conformers, calculated (isolated molecules, atoms numbered as in the SMILES, hydrogens last, machine-learned potential, ±0.004 eV)

### CC(=O)N[C@@H]1C[C@@H](Cc2ccccc2)C(=O)O1

conformer: shape | energy above the lowest (eV)
1: C1-C2-N4-C5 14°; C2-N4-C5-C6 -166°; C6-C7-C8-C9 52°; C7-C8-C9-C10 80° | 0.000
2: C1-C2-N4-C5 -168°; C2-N4-C5-C6 -80°; C6-C7-C8-C9 50°; C7-C8-C9-C10 -96° | 0.036
3: C1-C2-N4-C5 170°; C2-N4-C5-C6 53°; C6-C7-C8-C9 -63°; C7-C8-C9-C10 114° | 0.040
4: C1-C2-N4-C5 174°; C2-N4-C5-C6 58°; C6-C7-C8-C9 52°; C7-C8-C9-C10 80° | 0.043
5: C1-C2-N4-C5 -170°; C2-N4-C5-C6 -78°; C6-C7-C8-C9 -66°; C7-C8-C9-C10 98° | 0.053

### C#CN1CCO[C@@H](Cc2ccccc2)C1

1: O6-C7-C8-C9 -174°; C7-C8-C9-C10 73° | 0.000
2: O6-C7-C8-C9 -67°; C7-C8-C9-C10 82° | 0.021
3: O6-C7-C8-C9 70°; C7-C8-C9-C10 106° | 0.028
4: O6-C7-C8-C9 -168°; C7-C8-C9-C10 79° | 0.066
5: O6-C7-C8-C9 -54°; C7-C8-C9-C10 107° | 0.127

### O/N=C/[C@@H]1CCOCS1

1: H10-O1-N2-C3 179°; N2-C3-C4-C5 1°; C3 on C4 axial | 0.000
2: H10-O1-N2-C3 179°; N2-C3-C4-C5 -120°; C3 on C4 equatorial | 0.012
3: H10-O1-N2-C3 -179°; N2-C3-C4-C5 1°; C3 on C4 equatorial | 0.020
4: H10-O1-N2-C3 179°; N2-C3-C4-C5 -114°; C3 on C4 axial | 0.061

18
O/N=C/[C@@H]1CCOCS1 conformer 1, 0.000 eV
O -3.2255 0.1971 0.3456
N -1.8632 -0.0177 0.6034
C -1.3759 -0.8386 -0.2386
C 0.0637 -1.2376 -0.1794
C 0.8768 -0.6256 0.9600
C 1.1625 0.8611 0.8004
O 1.8645 1.1626 -0.3990
C 1.0899 0.8754 -1.5252
S 0.8585 -0.9029 -1.7892
H -3.4752 0.8110 1.0395
H -1.9974 -1.2608 -1.0247
H 0.0995 -2.3260 -0.0990
H 1.8243 -1.1606 1.0183
H 0.3400 -0.7695 1.8993
H 0.2308 1.4314 0.8289
H 1.8044 1.1996 1.6100
H 1.6140 1.2476 -2.4010
H 0.1081 1.3535 -1.4492

18
O/N=C/[C@@H]1CCOCS1 conformer 2, 0.012 eV
O 1.7972 -3.0839 -1.8575
N 1.6645 -1.7434 -1.4780
C 0.5481 -1.5486 -0.8983
C 0.2266 -0.1839 -0.3961
C -0.0074 -0.1872 1.1134
C -0.3826 1.1860 1.6445
O -1.5938 1.6748 1.0941
C -1.4811 1.9014 -0.2807
S -1.2739 0.3894 -1.2581
H 2.6558 -3.0947 -2.2859
H -0.1639 -2.3588 -0.7570
H 1.0533 0.4811 -0.6519
H -0.7998 -0.8972 1.3551
H 0.9092 -0.5147 1.6101
H 0.4245 1.8996 1.4349
H -0.5372 1.1497 2.7199
H -0.6359 2.5661 -0.4886
H -2.4033 2.3643 -0.6199

18
O/N=C/[C@@H]1CCOCS1 conformer 3, 0.020 eV
O 1.9668 2.9678 -1.6145
N 1.0113 1.9925 -1.3075
C 1.4877 1.1431 -0.4888
C 0.6440 0.0048 -0.0214
C -0.7560 -0.0304 -0.6128
C -1.5488 -1.2259 -0.1102
O -1.7330 -1.2244 1.2973
C -0.5213 -1.3430 1.9814
S 0.5536 0.1052 1.7996
H 1.4920 3.5410 -2.2204
H 2.5053 1.2374 -0.1163
H 1.1706 -0.9268 -0.2567
H -1.2750 0.8943 -0.3644
H -0.6867 -0.0902 -1.7010
H -1.0480 -2.1577 -0.4049
H -2.5481 -1.2252 -0.5378
H 0.0281 -2.2266 1.6379
H -0.7425 -1.4360 3.0406

18
O/N=C/[C@@H]1CCOCS1 conformer 4, 0.061 eV
O -1.2296 0.0010 -3.3695
N -1.6624 0.1835 -2.0488
C -0.7352 -0.1145 -1.2285
C -1.0087 0.0108 0.2339
C -0.1796 1.1027 0.9158
C 1.3030 0.7807 1.0042
O 1.5582 -0.3893 1.7653
C 1.0502 -1.5304 1.1365
S -0.7611 -1.5864 1.0779
H -2.0067 0.2411 -3.8784
H 0.2297 -0.4597 -1.5919
H -2.0681 0.2341 0.3502
H -0.5645 1.2494 1.9249
H -0.3046 2.0366 0.3629
H 1.7378 0.6636 0.0038
H 1.8321 1.5853 1.5087
H 1.4489 -1.6113 0.1202
H 1.3604 -2.3975 1.7127

### CC(C)c1nccc(N(C)C)n1

1: C1-C2-C4-N5 125°; C7-C8-N9-C10 12° | 0.000
2: C1-C2-C4-N5 -62°; C7-C8-N9-C10 -168° | 0.002
3: C1-C2-C4-N5 52°; C7-C8-N9-C10 169° | 0.003
4: C1-C2-C4-N5 99°; C7-C8-N9-C10 168° | 0.004

### C=Cc1nc(Br)c[nH]1

1: C1-C2-C3-N4 -180° | 0.000
2: C1-C2-C3-N4 1° | 0.001

13
C=Cc1nc(Br)c[nH]1 conformer 1, 0.000 eV
C -0.1790 -0.7717 -2.3395
C 0.7054 -0.5679 -1.3590
C 0.3934 -0.0697 -0.0328
N 1.2955 0.1292 0.9138
C 0.5913 0.5948 1.9802
Br 1.4202 1.0325 3.5917
C -0.7444 0.6873 1.7043
N -0.8537 0.2566 0.4050
H 0.1384 -1.1456 -3.3004
H -1.2364 -0.5750 -2.2198
H 1.7557 -0.7727 -1.5108
H -1.5830 1.0081 2.2924
H -1.7035 0.1942 -0.1249

13
C=Cc1nc(Br)c[nH]1 conformer 2, 0.001 eV
C 1.4487 0.2141 2.0837
C 0.3248 -0.2618 1.5430
C -0.0304 -0.0629 0.1482
N 0.6783 0.5821 -0.7619
C -0.0578 0.5027 -1.9011
Br 0.5194 1.2697 -3.5000
C -1.2232 -0.1878 -1.7114
N -1.1878 -0.5439 -0.3856
H 1.6767 0.0452 3.1246
H 2.1482 0.7775 1.4833
H -0.3781 -0.8263 2.1435
H -2.0298 -0.4411 -2.3721
H -1.8890 -1.0676 0.1058

### NC[C@@H]1[C@@H](F)Cc2ccccc2[C@@H]1OC(F)(F)F

1: H19-N1-C2-C3 151°; N1-C2-C3-C4 -175°; C12-C13-O14-C15 109°; C13-O14-C15-F16 62° | 0.000
2: H19-N1-C2-C3 -176°; N1-C2-C3-C4 -83°; C12-C13-O14-C15 110°; C13-O14-C15-F16 179° | 0.040
3: H19-N1-C2-C3 55°; N1-C2-C3-C4 -174°; C12-C13-O14-C15 108°; C13-O14-C15-F16 -60° | 0.042
4: H19-N1-C2-C3 -160°; N1-C2-C3-C4 -59°; C12-C13-O14-C15 131°; C13-O14-C15-F16 -63° | 0.062
5: H19-N1-C2-C3 59°; N1-C2-C3-C4 -158°; C12-C13-O14-C15 132°; C13-O14-C15-F16 58° | 0.067